# Reaction enthalpies from bond strengths, calculated (gas phase, 298.15 K, bond dissociation enthalpies in kcal/mol, ±0.5 kcal/mol)

CSCC#CCC(=O)O + hydrogen bromide (Br) -> bromomethane (CBr) + O=C(O)CC#CCS; broken C-S in CSCC#CCC(=O)O 76.1, Br-H in hydrogen bromide (Br) 87.2; formed C-Br in bromomethane (CBr) 70.2, S-H in O=C(O)CC#CCS 87.7; ΔH 163.3 - 157.9 = 5.4 kcal/mol